**Vibrations of C=C/C=C(\OC(F)(F)F)C(=O)CCO, C8H9F3O3 (calculated, gas phase, harmonic)**

Vibrational wavenumbers, cm⁻¹: 36, 43, 46, 82, 105, 110, 169, 178, 196, 221, 260, 316, 357, 388, 415, 462, 474, 517, 527, 586, 613, 643, 665, 712, 730, 831, 888, 895, 944, 952, 961, 973, 1026, 1052, 1067, 1105, 1185, 1209, 1218, 1226, 1245, 1277, 1303, 1322, 1341, 1399, 1403, 1432, 1447, 1460, 1512, 1641, 1679, 1742, 3029, 3048, 3097, 3112, 3153, 3186, 3204, 3252, 3810
Zero-point energy: 105.0 kcal/mol
Entropy at 298.15 K (vibrations below 60 cm^-1 counted as 60): 499.5 J/(mol K)
Rotational constants (GHz): 0.870, 0.475, 0.339